# Interaction energies (calculated, gas phase, molecules kept rigid in the shapes that they have in contact, zero with the same shapes far apart, ±0.4 kJ/mol)

## C[C@@H](N)Br and CC(=O)O (acetic acid), N···H

{"distance_angstrom": 1.43, "energy_kj_per_mol": -13}
{"distance_angstrom": 1.63, "energy_kj_per_mol": -39}
{"distance_angstrom": 1.83, "energy_kj_per_mol": -45}
{"distance_angstrom": 2.03, "energy_kj_per_mol": -42}
{"distance_angstrom": 2.23, "energy_kj_per_mol": -36}
{"distance_angstrom": 2.53, "energy_kj_per_mol": -27}
{"distance_angstrom": 2.83, "energy_kj_per_mol": -19}
{"distance_angstrom": 3.33, "energy_kj_per_mol": -11}
{"distance_angstrom": 3.83, "energy_kj_per_mol": -6}
{"distance_angstrom": 4.83, "energy_kj_per_mol": -2}
{"distance_angstrom": 5.83, "energy_kj_per_mol": -1}
{"distance_angstrom": 7.83, "energy_kj_per_mol": 0}

## C1CCOC1 (tetrahydrofuran) and CBr (bromomethane), C···Br

{"distance_angstrom": 3.47, "energy_kj_per_mol": -10}
{"distance_angstrom": 3.67, "energy_kj_per_mol": -18}
{"distance_angstrom": 3.87, "energy_kj_per_mol": -19}
{"distance_angstrom": 4.07, "energy_kj_per_mol": -18}
{"distance_angstrom": 4.27, "energy_kj_per_mol": -16}
{"distance_angstrom": 4.57, "energy_kj_per_mol": -13}
{"distance_angstrom": 4.87, "energy_kj_per_mol": -10}
{"distance_angstrom": 5.37, "energy_kj_per_mol": -6}
{"distance_angstrom": 5.87, "energy_kj_per_mol": -4}
{"distance_angstrom": 6.87, "energy_kj_per_mol": -2}
{"distance_angstrom": 7.87, "energy_kj_per_mol": -1}
{"distance_angstrom": 9.87, "energy_kj_per_mol": 0}